Bonds broken and formed (computed, gas phase, 298.15 K, bond dissociation enthalpies in kJ/mol, ±2 kJ/mol):

FC1=CCCC1 + bromine (BrBr) → FC1=CCCC1Br + hydrogen bromide (Br)
Broken: C-H in FC1=CCCC1 356.2, Br-Br in bromine (BrBr) 192.5
Formed: C-Br in FC1=CCCC1Br 235.3, H-Br in hydrogen bromide (Br) 364.7
ΔH = 548.7 - 600.0 = -51.3 kJ/mol

N#CC1CCC(O)CC1 + hydrogen sulfide (S) → OC1CCC(S)CC1 + hydrogen cyanide (C#N)
Broken: C-C in N#CC1CCC(O)CC1 505.3, S-H in hydrogen sulfide (S) 380.5
Formed: C-S in OC1CCC(S)CC1 313.5, C-H in hydrogen cyanide (C#N) 528.3
ΔH = 885.8 - 841.8 = 44.0 kJ/mol

CC(C)C(C)(C)C + bromine (BrBr) → CC(C)Br + CC(C)(C)Br
Broken: C-C in CC(C)C(C)(C)C 343.9, Br-Br in bromine (BrBr) 192.5
Formed: C-Br in CC(C)Br 297.8, C-Br in CC(C)(C)Br 297.3
ΔH = 536.4 - 595.1 = -58.7 kJ/mol

CP(C)c1ncn[nH]1 + hydrogen bromide (Br) → Brc1ncn[nH]1 + CPC
Broken: C-P in CP(C)c1ncn[nH]1 392.6, Br-H in hydrogen bromide (Br) 364.7
Formed: C-Br in Brc1ncn[nH]1 352.9, P-H in CPC 335.3
ΔH = 757.3 - 688.2 = 69.1 kJ/mol

CC(=O)NCCC(=O)O + hydrogen peroxide (OO) → CC(=O)NCCC(=O)OO + water (O)
Broken: O-H in CC(=O)NCCC(=O)O 463.0, O-O in hydrogen peroxide (OO) 209.5
Formed: O-O in CC(=O)NCCC(=O)OO 194.0, H-O in water (O) 496.4
ΔH = 672.5 - 690.4 = -17.9 kJ/mol